Calculated electron affinities of radicals (gas phase, 298.15 K, ±0.02 eV)

| radical | anion | electron affinity (eV) |
| --- | --- | --- |
| [O]C(=O)c1ccc(C(F)F)cc1 | O=C([O-])c1ccc(C(F)F)cc1 | 3.836 |